Geometry of CC(=O)O[C@H]1CCCC[C@@H]1CN, C9H17NO2, calculated (gas phase, Å, at the energy minimum):

Rotational constants (GHz): 1.202, 0.688, 0.491

29
CC(=O)O[C@H]1CCCC[C@@H]1CN C9H17NO2
C -0.1372 0.1227 3.9153
C -0.5848 -0.3405 2.5601
O -1.1755 -1.3673 2.3403
O -0.2274 0.5502 1.6184
C -0.5850 0.2640 0.2474
C -1.2240 1.5210 -0.3100
C -1.5762 1.3402 -1.7817
C -0.3410 0.9492 -2.5826
C 0.3066 -0.3035 -2.0044
C 0.6621 -0.1428 -0.5254
C 1.2760 -1.4156 0.0426
N 2.5313 -1.7383 -0.6361
H -0.4740 -0.5818 4.6670
H -0.5380 1.1136 4.1167
H 0.9486 0.1969 3.9318
H -1.3022 -0.5583 0.2514
H -2.1100 1.7628 0.2781
H -0.5191 2.3484 -0.1953
H -2.0161 2.2573 -2.1741
H -2.3337 0.5570 -1.8798
H -0.6010 0.7879 -3.6296
H 0.3802 1.7709 -2.5555
H -0.3811 -1.1503 -2.1119
H 1.2081 -0.5463 -2.5680
H 1.3995 0.6608 -0.4277
H 1.5083 -1.2613 1.0962
H 0.5309 -2.2194 -0.0052
H 2.3511 -2.1208 -1.5543
H 3.0240 -2.4568 -0.1237